Conformers, computed (gas phase, atoms numbered as in the SMILES, hydrogens last, ±0.004 eV):

**Oc1cnc(Cl)cc1C#C[C@H]1CC[C@@H](OC(F)(F)F)C1**

conformer: shape | relative energy (eV)
1: H21-O1-C2-C3 180°; C13-C14-O15-C16 -98°; C14-O15-C16-F17 177° | 0.000
2: H21-O1-C2-C3 179°; C13-C14-O15-C16 -150°; C14-O15-C16-F17 64° | 0.001
3: H21-O1-C2-C3 180°; C13-C14-O15-C16 -155°; C14-O15-C16-F17 64° | 0.001
4: H21-O1-C2-C3 -179°; C13-C14-O15-C16 -90°; C14-O15-C16-F17 -65° | 0.027
5: H21-O1-C2-C3 -180°; C13-C14-O15-C16 -90°; C14-O15-C16-F17 -65° | 0.032

**Oc1cnc(/N=C/C2CCCCC2)nc1**

1: H16-O1-C2-C3 -180°; N4-C5-N6-C7 -39°; N6-C7-C8-C9 3°; C7 on C8 equatorial | 0.000
2: H16-O1-C2-C3 -1°; N4-C5-N6-C7 -146°; N6-C7-C8-C9 -122°; C7 on C8 equatorial | 0.003
3: H16-O1-C2-C3 -180°; N4-C5-N6-C7 -142°; N6-C7-C8-C9 4°; C7 on C8 equatorial | 0.004
4: H16-O1-C2-C3 0°; N4-C5-N6-C7 -39°; N6-C7-C8-C9 -120°; C7 on C8 equatorial | 0.007
5: H16-O1-C2-C3 0°; N4-C5-N6-C7 143°; N6-C7-C8-C9 -9°; C7 on C8 axial | 0.024